# Bonds broken and formed, calculated (gas phase, 298.15 K, bond dissociation enthalpies in kcal/mol, machine-learned potential, ±0.5 kcal/mol)

CC1CCCCCC1 + chloromethane, CCl -> methane, C + CC1(Cl)CCCCCC1; broken H-C in CC1CCCCCC1 94.3, C-Cl in chloromethane, CCl 83.6; formed H-C in methane, C 104.7, C-Cl in CC1(Cl)CCCCCC1 83.7; ΔH 177.9 - 188.4 = -10.5 kcal/mol